Tautomeric equilibria, calculated (gas phase, 298.15 K, from a machine-learned potential, ±0.03 eV):

tautomer A	tautomer B	ΔH (A to B) (eV)	ΔG (A to B) (eV)
COCNC(=O)c1cccc(C2CC2)c1	COCN=C(O)c1cccc(C2CC2)c1	0.487	0.505
COCNC(=O)c1cccc(C=O)c1	COCN=C(O)c1cccc(C=O)c1	0.450	0.466
COCNC(=O)c1cccc(CN)c1	COCN=C(O)c1cccc(CN)c1	0.476	0.491
COCNC(=O)c1cccc(F)c1	COCN=C(O)c1cccc(F)c1	0.452	0.470